Conformers, computed (isolated molecules, atoms numbered as in the SMILES, hydrogens last, from a machine-learned potential, ±0.1 kcal/mol)

CC(C)C/C=C/c1cccc(C#N)c1

conformer  shape                                                  relative energy (kcal/mol)
1          C1-C2-C4-C5 63°; C2-C4-C5-C6 -120°; C5-C6-C7-C8 172°   0.00
2          C1-C2-C4-C5 -172°; C2-C4-C5-C6 -119°; C5-C6-C7-C8 14°  0.05
3          C1-C2-C4-C5 174°; C2-C4-C5-C6 119°; C5-C6-C7-C8 10°    0.06
4          C1-C2-C4-C5 62°; C2-C4-C5-C6 114°; C5-C6-C7-C8 -168°   0.67
5          C1-C2-C4-C5 61°; C2-C4-C5-C6 113°; C5-C6-C7-C8 9°      0.71

CC(C)C/C=C\c1cccc(C#N)c1

conformer  shape                                                  relative energy (kcal/mol)
1          C1-C2-C4-C5 172°; C2-C4-C5-C6 126°; C5-C6-C7-C8 44°    0.00
2          C1-C2-C4-C5 170°; C2-C4-C5-C6 125°; C5-C6-C7-C8 135°   0.09
3          C1-C2-C4-C5 -176°; C2-C4-C5-C6 107°; C5-C6-C7-C8 -40°  0.21
4          C1-C2-C4-C5 -61°; C2-C4-C5-C6 -113°; C5-C6-C7-C8 131°  0.94
5          C1-C2-C4-C5 -64°; C2-C4-C5-C6 118°; C5-C6-C7-C8 88°    1.06

CC(C)C/C=C/c1cccc(C(C)C)c1

conformer  shape                                                                        relative energy (kcal/mol)
1          C1-C2-C4-C5 -63°; C2-C4-C5-C6 119°; C5-C6-C7-C8 -170°; C10-C11-C12-C13 64°   0.00
2          C1-C2-C4-C5 -62°; C2-C4-C5-C6 120°; C5-C6-C7-C8 12°; C10-C11-C12-C13 -114°   0.03
3          C1-C2-C4-C5 -63°; C2-C4-C5-C6 119°; C5-C6-C7-C8 10°; C10-C11-C12-C13 64°     0.05
4          C1-C2-C4-C5 -176°; C2-C4-C5-C6 114°; C5-C6-C7-C8 10°; C10-C11-C12-C13 -118°  0.45
5          C1-C2-C4-C5 60°; C2-C4-C5-C6 109°; C5-C6-C7-C8 8°; C10-C11-C12-C13 64°       0.49

CC(C)C/C=C\c1cccc(C(C)C)c1

conformer  shape                                                                        relative energy (kcal/mol)
1          C1-C2-C4-C5 60°; C2-C4-C5-C6 107°; C5-C6-C7-C8 139°; C10-C11-C12-C13 112°    0.00
2          C1-C2-C4-C5 173°; C2-C4-C5-C6 135°; C5-C6-C7-C8 -143°; C10-C11-C12-C13 117°  0.08
3          C1-C2-C4-C5 173°; C2-C4-C5-C6 137°; C5-C6-C7-C8 39°; C10-C11-C12-C13 64°     0.40
4          C1-C2-C4-C5 -172°; C2-C4-C5-C6 -123°; C5-C6-C7-C8 136°; C10-C11-C12-C13 59°  0.41
5          C1-C2-C4-C5 61°; C2-C4-C5-C6 106°; C5-C6-C7-C8 142°; C10-C11-C12-C13 60°     0.42

CC(C)C/C=C/c1cccc(C=O)c1

conformer  shape                                                                       relative energy (kcal/mol)
1          C1-C2-C4-C5 172°; C2-C4-C5-C6 119°; C5-C6-C7-C8 167°; C10-C11-C12-O13 180°  0.00
2          C1-C2-C4-C5 62°; C2-C4-C5-C6 -119°; C5-C6-C7-C8 -11°; C10-C11-C12-O13 0°    0.17
3          C1-C2-C4-C5 -171°; C2-C4-C5-C6 -117°; C5-C6-C7-C8 18°; C10-C11-C12-O13 -1°  0.17
4          C1-C2-C4-C5 60°; C2-C4-C5-C6 112°; C5-C6-C7-C8 -13°; C10-C11-C12-O13 -180°  0.49
5          C1-C2-C4-C5 62°; C2-C4-C5-C6 115°; C5-C6-C7-C8 -4°; C10-C11-C12-O13 -1°     0.81

CC(C)C/C=C\c1cccc(C=O)c1

conformer  shape                                                                         relative energy (kcal/mol)
1          C1-C2-C4-C5 -173°; C2-C4-C5-C6 103°; C5-C6-C7-C8 147°; C10-C11-C12-O13 -178°  0.00
2          C1-C2-C4-C5 173°; C2-C4-C5-C6 138°; C5-C6-C7-C8 -146°; C10-C11-C12-O13 179°   0.12
3          C1-C2-C4-C5 -63°; C2-C4-C5-C6 135°; C5-C6-C7-C8 -141°; C10-C11-C12-O13 2°     0.21
4          C1-C2-C4-C5 -172°; C2-C4-C5-C6 -129°; C5-C6-C7-C8 -43°; C10-C11-C12-O13 0°    0.31
5          C1-C2-C4-C5 -176°; C2-C4-C5-C6 107°; C5-C6-C7-C8 -39°; C10-C11-C12-O13 -179°  0.58